Geometry of C[Si](C)(C)[C@H]1C[C@H](/C(=N/O)NS(=O)(=O)c2ccccc2)C1, C14H22N2O3SSi (calculated, isolated molecules, Å, at the energy minimum)

43
C[Si](C)(C)[C@H]1C[C@H](/C(=N/O)NS(=O)(=O)c2ccccc2)C1 C14H22N2O3SSi
C 2.9942 3.1152 -0.8854
C 0.6988 -0.5476 0.7789
H -5.2584 1.7300 0.6053
H 3.5692 1.3024 -3.5717
C 1.5888 0.5875 1.3164
H 2.9334 3.7837 -1.7456
H -0.2699 -2.0335 4.6421
H -0.0256 -0.1566 0.0672
H -1.9269 -0.0090 -1.4648
Si 2.4792 1.3777 -1.3443
C -2.8002 -1.1804 0.1005
H 0.0292 1.8339 -1.2736
C -4.6700 -0.2277 1.2578
C -4.5674 0.9116 0.4621
C -3.5854 0.9978 -0.5173
H 2.4267 -1.8777 0.6026
O -2.3822 -3.7407 -0.0401
H 1.1367 1.5784 1.3602
C -3.7869 -1.2823 1.0790
C -2.6919 -0.0526 -0.7038
H 2.3534 3.5232 -0.1021
C 2.5977 0.2807 0.1706
H 1.7287 -1.4986 -0.9854
O -0.8229 -2.1917 -1.2094
H 0.6678 2.0050 -2.9068
C 1.9213 -1.1123 0.0135
H 0.3805 0.3956 -2.2455
H -5.4393 -0.2938 2.0132
H -3.8631 -2.1776 1.6801
H 3.6415 0.2424 0.4900
H 4.0216 3.1369 -0.5189
H 3.3321 -0.3229 -2.9338
N -0.7554 -2.5148 1.2682
O -0.5076 -2.2539 3.7401
H -3.5128 1.8785 -1.1391
C 3.6118 0.6970 -2.6650
H 4.6479 0.6798 -2.3238
S -1.6645 -2.5123 -0.1067
C 0.7232 1.4027 -1.9982
H -1.1656 -3.0852 1.9963
C 0.0132 -1.4488 1.7428
N 0.2057 -1.2814 2.9994
H 1.9935 0.3412 2.2951

Rotational constants (GHz): 0.375, 0.177, 0.156